Acidities, calculated (isolated molecules, 298.15 K, machine-learned potential, ±0.6 kcal/mol)

CCCC=Cc1cccc(C(=O)O)c1:

| ion formed | atom | deprotonation enthalpy (kcal/mol) |
| --- | --- | --- |
| CCCC=Cc1cccc(C(=O)[O-])c1 | O | 339.4 |

CCCC=Cc1cccc(O)c1:

| ion formed | atom | deprotonation enthalpy (kcal/mol) |
| --- | --- | --- |
| CCCC=Cc1cccc([O-])c1 | O | 347.4 |

CCCC=Cc1cccc(OC(C)=O)c1:

| ion formed | atom | deprotonation enthalpy (kcal/mol) |
| --- | --- | --- |
| [CH2-]C(=O)Oc1cccc(C=CCCC)c1 | C | 361.2 |

CCCC=Cc1cccc(S(C)(=O)=O)c1:

| ion formed | atom | deprotonation enthalpy (kcal/mol) |
| --- | --- | --- |
| [CH2-]S(=O)(=O)c1cccc(C=CCCC)c1 | C | 363.2 |